## Computed conformers (isolated molecules, atoms numbered as in the SMILES, hydrogens last, ±0.1 kcal/mol)

### O=[N+]([O-])c1cc[nH]c1C[C@@H]1CCNC[C@@H]1O

conformer	shape	relative energy (kcal/mol)
1	O1-N2-C4-C5 -5°; N7-C8-C9-C10 -92°; C8-C9-C10-C11 176°; C14-C15-O16-H31 48°; C9 on C10 equatorial; O16 on C15 axial	0.00
2	O1-N2-C4-C5 -173°; N7-C8-C9-C10 68°; C8-C9-C10-C11 33°; C14-C15-O16-H31 59°; C9 on C10 equatorial; O16 on C15 axial; hydrogen bond N7-H···O16 1.97 Å	1.54
3	O1-N2-C4-C5 -180°; N7-C8-C9-C10 103°; C8-C9-C10-C11 -62°; C14-C15-O16-H31 67°; C9 on C10 equatorial; O16 on C15 axial	1.80
4	O1-N2-C4-C5 -173°; N7-C8-C9-C10 79°; C8-C9-C10-C11 39°; C14-C15-O16-H31 -56°; C9 on C10 equatorial; O16 on C15 axial; hydrogen bond N7-H···O16 2.13 Å	2.36

### O=[N+]([O-])c1cc[nH]c1C[C@@H]1CCNC[C@H]1O

conformer	shape	relative energy (kcal/mol)
1	O1-N2-C4-C5 -179°; N7-C8-C9-C10 81°; C8-C9-C10-C11 74°; C14-C15-O16-H31 59°; C9 on C10 equatorial; O16 on C15 equatorial; hydrogen bond N7-H···O16 2.20 Å	0.00
2	O1-N2-C4-C5 1°; N7-C8-C9-C10 104°; C8-C9-C10-C11 -75°; C14-C15-O16-H31 87°; C9 on C10 equatorial; O16 on C15 equatorial	1.00
3	O1-N2-C4-C5 -179°; N7-C8-C9-C10 -84°; C8-C9-C10-C11 56°; C14-C15-O16-H31 -157°; C9 on C10 equatorial; O16 on C15 equatorial; hydrogen bond O16-H···O1 1.93 Å	1.14
4	O1-N2-C4-C5 180°; N7-C8-C9-C10 -57°; C8-C9-C10-C11 -139°; C14-C15-O16-H31 -59°; C9 on C10 equatorial; O16 on C15 equatorial; hydrogen bond N7-H···O16 1.92 Å	1.17
5	O1-N2-C4-C5 2°; N7-C8-C9-C10 103°; C8-C9-C10-C11 -76°; C14-C15-O16-H31 86°; C9 on C10 equatorial; O16 on C15 equatorial	1.98

### O=[N+]([O-])c1ccc(/C(=N/c2nnn[nH]2)C(F)F)s1

conformer	shape	relative energy (kcal/mol)
1	O1-N2-C4-C5 180°; C6-C7-C8-N9 -179°; C8-N9-C10-N11 -15°; C7-C8-C15-F16 56°	0.00
2	O1-N2-C4-C5 0°; C6-C7-C8-N9 -1°; C8-N9-C10-N11 18°; C7-C8-C15-F16 60°	2.58

### O=[N+]([O-])c1ccc(/C(=N\c2nnn[nH]2)C(F)F)s1

conformer	shape	relative energy (kcal/mol)
1	O1-N2-C4-C5 0°; C6-C7-C8-N9 161°; C8-N9-C10-N11 43°; C7-C8-C15-F16 68°	0.00
2	O1-N2-C4-C5 1°; C6-C7-C8-N9 -161°; C8-N9-C10-N11 -49°; C7-C8-C15-F16 51°	0.03
3	O1-N2-C4-C5 0°; C6-C7-C8-N9 -170°; C8-N9-C10-N11 -54°; C7-C8-C15-F16 57°	0.15
4	O1-N2-C4-C5 1°; C6-C7-C8-N9 38°; C8-N9-C10-N11 37°; C7-C8-C15-F16 53°	0.90

### O=[N+]([O-])c1ccc([C@@H](O)C2CCCCC2)c(CO)c1

conformer	shape	relative energy (kcal/mol)
1	O1-N2-C4-C5 -2°; C6-C7-C8-O9 133°; C7-C8-O9-H23 -176°; C7-C8-C10-C11 -177°; C7-C16-C17-O18 83°; C8 on C10 equatorial; hydrogen bond O18-H···O9 2.00 Å	0.00
2	O1-N2-C4-C5 178°; C6-C7-C8-O9 138°; C7-C8-O9-H23 -7°; C7-C8-C10-C11 57°; C7-C16-C17-O18 76°; C8 on C10 equatorial; hydrogen bond O9-H···O18 1.94 Å	0.92
3	O1-N2-C4-C5 -180°; C6-C7-C8-O9 106°; C7-C8-O9-H23 60°; C7-C8-C10-C11 169°; C7-C16-C17-O18 59°; C8 on C10 equatorial; hydrogen bond O9-H···O18 1.89 Å	1.15
4	O1-N2-C4-C5 -2°; C6-C7-C8-O9 -94°; C7-C8-O9-H23 60°; C7-C8-C10-C11 57°; C7-C16-C17-O18 73°; C8 on C10 axial	3.74
5	O1-N2-C4-C5 -1°; C6-C7-C8-O9 -12°; C7-C8-O9-H23 82°; C7-C8-C10-C11 -62°; C7-C16-C17-O18 -45°; C8 on C10 equatorial	4.17

### O=[N+]([O-])c1ccc([C@@H](O)[C@@H]2CCCSCC2)cc1

conformer	shape	relative energy (kcal/mol)
1	O1-N2-C4-C5 -1°; C6-C7-C8-O9 164°; C7-C8-O9-H22 -66°; C7-C8-C10-C11 -67°	0.00
2	O1-N2-C4-C5 -178°; C6-C7-C8-O9 146°; C7-C8-O9-H22 -59°; C7-C8-C10-C11 63°	1.36
3	O1-N2-C4-C5 179°; C6-C7-C8-O9 -54°; C7-C8-O9-H22 -55°; C7-C8-C10-C11 -179°	1.86
4	O1-N2-C4-C5 179°; C6-C7-C8-O9 -32°; C7-C8-O9-H22 -60°; C7-C8-C10-C11 61°	1.97
5	O1-N2-C4-C5 179°; C6-C7-C8-O9 134°; C7-C8-O9-H22 -57°; C7-C8-C10-C11 -179°	2.05